Calculated positions (Å), displacements from the relaxed shape (Å), forces (kcal/mol/Å, ±0.2) and work on the way back, half of force times distance (kcal/mol), distorted molecules. Atoms in the order of the SMILES, hydrogens last

**CN(C)C[C@@H](F)CF**

atom x y z dx dy dz Fx Fy Fz work
C1 -0.213 -2.031 0.328 -0.044 0.039 -0.048 121.6 174.8 166.3 3.3
N2 -0.520 -0.636 0.079 -0.053 0.044 0.000 80.7 30.1 -13.2 1.5
C3 -1.757 -0.399 0.573 0.014 -0.069 -0.042 57.8 196.9 181.1 10.2
C4 0.632 0.368 0.637 0.059 0.174 0.038 -51.6 -101.4 4.1 10.3
C5 0.759 1.586 -0.238 0.133 0.089 -0.062 -144.2 -7.8 108.2 13.3
F6 1.561 2.444 0.323 0.015 0.116 -0.130 46.0 48.6 23.4 -1.6
C7 0.962 1.361 -1.569 -0.065 0.045 0.046 105.8 -61.8 -110.5 7.4
F8 2.200 0.316 -1.900 0.012 -0.252 -0.196 -44.4 44.6 28.1 8.6
H9 -0.215 -2.240 1.458 -0.094 0.027 0.001 12.1 5.9 -26.4 0.5
H10 0.636 -2.267 -0.122 -0.150 0.077 -0.053 91.7 -24.9 -35.7 6.9
H11 -0.857 -2.564 0.019 0.087 0.141 0.069 -204.2 -155.7 -102.2 23.4
H12 -1.896 -0.348 1.882 -0.077 0.119 0.176 15.3 -23.2 -64.7 7.7
H13 -2.192 0.648 0.506 -0.181 -0.060 0.113 25.5 -14.1 -16.8 2.8
H14 -2.453 -0.897 0.235 0.080 0.059 0.080 -150.6 -132.7 -76.1 13.0
H15 0.488 0.262 1.765 0.056 -0.161 0.100 -0.1 38.9 -29.6 4.6
H16 1.501 -0.192 0.463 -0.037 0.102 -0.026 31.9 -21.9 -5.3 1.6
H17 -0.399 1.950 -0.140 -0.062 -0.062 0.017 52.9 2.5 -17.5 1.9
H18 1.306 2.135 -2.199 0.090 -0.149 -0.124 7.4 30.1 -0.2 1.9
H19 0.302 0.812 -2.122 0.064 0.027 0.022 -53.6 -28.9 -13.0 2.2

Sum of the work: 119.4 kcal/mol. Energy above the relaxed shape: 118.6 kcal/mol

**CC(=O)O/C=C/C=C\OC(F)(F)F**

atom x y z dx dy dz Fx Fy Fz work
C1 2.181 3.749 1.066 0.083 -0.043 -0.069 -54.6 89.6 14.7 4.7
C2 2.268 2.309 1.010 -0.027 -0.009 0.032 81.4 -15.4 6.2 0.9
O3 3.339 1.668 1.208 0.026 -0.044 0.045 -87.3 32.2 -14.6 2.2
O4 1.060 1.846 0.654 -0.070 0.117 0.075 53.9 -93.9 -10.6 7.8
C5 1.265 0.417 0.347 0.112 0.049 -0.044 -216.0 20.2 -37.3 10.8
C6 -0.060 -0.213 -0.070 -0.109 0.043 -0.043 180.5 50.0 55.4 10.0
C7 0.112 -1.581 -0.184 0.080 0.108 0.047 -34.0 -145.9 -32.8 10.0
C8 -0.888 -2.451 -0.584 0.131 -0.071 0.086 -49.2 182.2 8.2 9.3
O9 -2.332 -1.615 -0.959 -0.134 0.101 0.021 57.5 -96.6 23.1 8.5
C10 -3.348 -2.597 -1.281 -0.097 -0.094 -0.015 64.5 105.7 68.2 8.6
F11 -3.600 -3.462 -0.318 -0.020 -0.164 -0.072 -5.4 -3.1 9.4 0.0
F12 -4.347 -1.763 -1.425 -0.070 -0.037 0.120 -38.6 -20.0 -21.4 -0.4
F13 -2.990 -3.252 -2.304 0.029 0.044 0.011 -4.9 -30.7 -58.7 1.1
H14 3.024 4.215 1.554 0.013 -0.024 0.045 15.7 -1.1 -16.2 0.2
H15 1.373 4.036 1.882 0.100 0.055 0.063 21.9 -15.4 -44.7 0.7
H16 1.852 4.279 0.021 0.017 0.054 -0.150 21.2 -33.3 61.4 5.3
H17 2.067 -0.160 0.654 -0.028 -0.047 0.049 38.5 -7.4 11.1 0.1
H18 -0.965 0.292 -0.180 -0.117 -0.022 0.040 -25.1 16.3 -7.0 -1.1
H19 1.010 -2.309 -0.027 0.081 -0.055 -0.002 -20.4 54.5 1.2 2.3
H20 -1.037 -3.396 -0.848 -0.015 0.051 -0.023 0.4 -87.8 -15.8 2.1

Sum of the work: 83.1 kcal/mol. Energy above the relaxed shape: 95.0 kcal/mol

**C=C(CO/C=C\CCl)c1ccc([N+](=O)[O-])cc1**

atom x y z dx dy dz Fx Fy Fz work
C1 -0.503 -1.158 2.803 0.114 0.040 -0.066 -52.9 0.9 123.6 7.1
C2 -0.120 -1.193 1.549 0.017 0.037 -0.072 30.3 11.8 13.5 0.0
C3 -0.151 -2.536 0.886 0.066 -0.034 0.067 -6.1 33.3 -62.8 2.9
O4 -0.750 -2.164 -0.474 -0.080 0.112 0.038 162.6 -65.2 7.9 10.0
C5 -1.931 -1.739 -0.600 0.005 0.036 -0.024 -17.7 -75.7 119.1 2.8
C6 -2.334 -1.008 -1.501 -0.025 -0.087 0.027 -99.2 216.5 -181.4 10.6
C7 -1.514 -0.160 -2.529 -0.140 0.218 0.017 67.2 -176.5 -64.5 24.5
Cl8 -1.195 1.468 -2.359 0.015 0.063 0.003 -5.9 48.0 12.3 -1.5
C9 0.555 0.030 0.945 0.057 0.086 -0.040 23.4 -165.1 -77.8 4.9
C10 0.074 1.254 1.240 -0.002 0.016 -0.067 -153.0 -133.3 144.7 5.8
C11 0.590 2.290 0.846 -0.075 -0.059 0.122 202.0 107.4 -163.1 20.7
C12 1.792 2.220 -0.150 0.110 0.069 0.045 -36.3 -86.7 50.0 3.9
N13 2.386 3.388 -0.774 0.088 0.069 0.058 116.2 -327.6 -98.7 9.1
O14 3.189 3.123 -1.675 -0.006 0.006 -0.036 37.0 -30.5 -7.2 0.1
O15 2.012 4.380 -0.656 0.132 -0.044 -0.138 -157.5 371.6 93.2 25.0
C16 2.263 0.950 -0.545 0.143 0.064 0.005 -180.0 -18.2 142.0 13.1
C17 1.491 -0.350 -0.110 -0.026 -0.135 -0.151 -182.4 696.3 169.9 57.5
H18 -0.512 -0.213 3.580 0.000 0.113 0.082 6.1 -53.7 -56.0 5.3
H19 -0.975 -2.113 3.346 0.131 -0.050 0.049 26.6 49.2 -32.5 0.3
H20 0.866 -3.010 0.722 0.102 -0.048 0.014 -29.6 18.1 -7.0 2.0
H21 -0.791 -3.277 1.336 0.081 -0.063 0.010 -7.4 1.0 10.1 0.3
H22 -2.525 -2.173 0.130 0.100 -0.034 -0.048 -47.8 -9.5 28.6 2.9
H23 -3.318 -0.466 -1.684 0.023 0.137 -0.131 8.8 -46.3 34.0 5.3
H24 -0.473 -0.767 -2.432 -0.093 0.029 0.002 -40.6 40.5 -14.1 -2.5
H25 -1.830 -0.501 -3.752 -0.099 0.034 -0.193 12.2 31.4 84.7 8.2
H26 -0.846 1.241 2.044 -0.099 -0.133 0.049 52.8 7.3 -51.4 4.4
H27 0.375 3.228 0.970 0.037 -0.122 0.016 -43.5 115.1 29.8 7.6
H28 2.808 0.701 -1.258 -0.099 -0.078 0.020 128.9 -19.1 -139.8 7.0
H29 1.748 -1.087 -0.242 -0.098 0.117 -0.001 185.8 -541.1 -107.2 40.7

Sum of the work: 277.9 kcal/mol. Energy above the relaxed shape: 258.2 kcal/mol

**COC[C@@](N)(C#N)C(F)F**

atom x y z dx dy dz Fx Fy Fz work
C1 -1.901 1.667 1.096 0.000 0.000 0.000 -0.2 0.4 -0.6 0.0
O2 -1.087 0.522 0.951 0.000 0.000 0.000 -0.3 0.1 -0.4 0.0
C3 -0.239 0.623 -0.160 0.000 0.000 0.000 1.0 -1.0 0.1 0.0
C4 0.552 -0.679 -0.241 0.000 0.000 0.000 5.2 -2.5 14.7 0.0
N5 1.249 -0.879 1.013 0.000 0.000 0.000 -2.4 0.0 2.4 0.0
C6 -0.363 -1.789 -0.594 0.000 0.000 0.000 -0.1 0.3 0.5 0.0
N7 -1.067 -2.674 -0.838 0.000 0.000 0.000 -0.2 -0.2 -0.5 0.0
C8 1.618 -0.545 -1.323 0.000 0.000 0.000 76.1 -19.2 173.8 0.0
F9 2.314 -1.700 -1.420 0.000 0.000 0.000 14.6 -18.6 9.2 0.0
F10 1.117 -0.335 -2.382 0.068 -0.029 0.145 -100.5 41.9 -214.7 19.6
H11 -1.292 2.566 1.226 0.000 0.000 0.000 -0.1 -0.1 0.1 0.0
H12 -2.548 1.797 0.224 0.000 0.000 0.000 0.2 0.0 0.3 0.0
H13 -2.513 1.514 1.979 0.000 0.000 0.000 0.0 0.0 0.0 0.0
H14 -0.808 0.772 -1.083 0.000 0.000 0.000 -0.5 0.4 0.2 0.0
H15 0.468 1.453 -0.035 0.000 0.000 0.000 -0.1 -0.1 0.1 0.0
H16 1.669 -1.799 1.045 0.000 0.000 0.000 0.1 0.3 -0.2 0.0
H17 0.586 -0.801 1.772 0.000 0.000 0.000 0.1 -0.8 1.2 0.0
H18 2.311 0.260 -1.085 0.000 0.000 0.000 7.2 -1.1 13.7 0.0

Sum of the work: 19.6 kcal/mol. Energy above the relaxed shape: 16.4 kcal/mol

**Fc1ccc([C@@H]2CCC=C[C@@H]2Cl)cc1**

atom x y z dx dy dz Fx Fy Fz work
F1 0.460 -4.840 1.788 -0.081 -0.050 0.127 -7.6 83.3 -32.2 3.8
C2 0.356 -3.429 1.252 -0.094 0.078 -0.017 107.8 -105.2 55.6 9.6
C3 1.507 -2.715 1.120 -0.095 0.030 -0.086 128.1 -6.5 46.2 8.2
C4 1.510 -1.316 0.735 0.018 0.104 -0.067 -44.9 -135.8 38.3 8.7
C5 0.212 -0.986 0.533 -0.047 -0.125 0.069 38.2 176.6 -79.6 14.7
C6 0.210 0.680 0.010 0.011 0.106 0.003 -75.4 -147.1 -92.2 8.3
C7 -1.166 1.202 0.103 -0.059 -0.095 -0.207 73.7 133.4 213.9 30.6
C8 -1.033 2.792 0.186 -0.094 -0.002 0.112 -2.2 23.6 -131.2 7.3
C9 -0.253 3.131 -1.393 -0.016 0.052 -0.172 -18.9 -39.9 117.5 11.0
C10 0.468 2.126 -1.915 0.057 -0.027 0.016 -12.1 69.6 -84.2 2.0
C11 0.533 0.730 -1.614 -0.007 -0.006 -0.137 46.6 2.9 127.2 8.9
Cl12 -0.382 -0.249 -2.575 0.142 0.050 -0.058 -50.1 -44.7 -42.7 3.4
C13 -0.901 -1.763 0.406 -0.024 -0.099 -0.138 13.2 85.3 19.6 5.7
C14 -0.811 -2.927 0.995 -0.020 0.066 0.047 -111.3 -102.5 -21.5 2.8
H15 2.574 -3.207 1.585 0.021 -0.024 0.114 -73.4 27.4 -37.9 3.3
H16 2.397 -0.778 0.787 0.012 0.031 0.034 22.9 27.8 -3.5 -0.5
H17 0.948 1.195 0.476 -0.053 0.083 -0.052 43.9 36.0 37.2 0.6
H18 -1.932 0.932 -0.439 -0.039 0.018 -0.094 -80.2 -39.9 -70.5 -4.5
H19 -1.417 1.187 1.285 -0.003 0.083 -0.053 -5.1 -29.7 -54.2 -0.2
H20 -1.941 3.474 0.226 -0.030 0.183 0.152 10.8 -34.4 -8.3 3.9
H21 -0.398 3.310 0.871 -0.028 0.068 -0.024 21.3 -17.1 20.9 1.1
H22 -0.136 4.180 -1.479 0.134 0.085 0.114 1.2 14.6 -28.3 0.9
H23 0.840 2.316 -2.948 -0.025 -0.091 -0.069 7.4 6.0 17.1 1.0
H24 1.548 0.371 -1.703 0.007 0.015 -0.030 10.3 2.9 -3.0 -0.1
H25 -1.782 -1.218 0.309 0.062 0.043 0.027 -37.6 6.0 -17.0 1.3
H26 -1.620 -3.652 0.934 0.045 -0.029 -0.076 -6.6 7.2 13.0 0.7

Sum of the work: 132.6 kcal/mol. Energy above the relaxed shape: 143.0 kcal/mol